## Computed reaction enthalpies from bond strengths (gas phase, 298.15 K, bond dissociation enthalpies in kJ/mol, ±2 kJ/mol)

COP(=O)(OC)OCCC(=O)O + [H][H] -> O + COP(=O)(OC)OCCC=O
Broken: O-C in COP(=O)(OC)OCCC(=O)O 462.2, H-H in [H][H] 435.4
Formed: O-H in O 496.4, C-H in COP(=O)(OC)OCCC=O 376.5
ΔH = 897.6 - 872.9 = 24.7 kJ/mol

COC(=O)c1ccncc1C(F)(F)F + Br -> FC(F)(F)c1cnccc1Br + COC=O
Broken: C-C in COC(=O)c1ccncc1C(F)(F)F 427.3, Br-H in Br 364.7
Formed: C-Br in FC(F)(F)c1cnccc1Br 332.3, C-H in COC=O 415.9
ΔH = 792.0 - 748.2 = 43.8 kJ/mol